# Computed effects of one substituent (isolated molecules, 298.15 K, machine-learned potential, ±0.03 eV)

## Deprotonation enthalpy

substituent,molecule,product,deprotonation enthalpy (eV)
cyano,CSCOC(=O)NCC#N,CSCOC(=O)[N-]CC#N,14.778
trifluoromethyl,CSCOC(=O)NCC(F)(F)F,CSCOC(=O)[N-]CC(F)(F)F,14.909
mercapto,CSCOC(=O)NCS,CSCOC(=O)[N-]CS,14.984
formyl,CSCOC(=O)NCC=O,CSCOC(=O)[N-]CC=O,14.990
hydroxymethyl,CSCOC(=O)NCCO,CSCOC(=O)[N-]CCO,15.077
fluoro,CSCOC(=O)NCF,CSCOC(=O)[N-]CF,15.124
methylthio,CSCNC(=O)OCSC,CSC[N-]C(=O)OCSC,15.146
phenyl,CSCOC(=O)NCc1ccccc1,CSCOC(=O)[N-]Cc1ccccc1,15.223
benzyl,CSCOC(=O)NCCc1ccccc1,CSCOC(=O)[N-]CCc1ccccc1,15.233
dimethylamino,CSCOC(=O)NCN(C)C,CSCOC(=O)[N-]CN(C)C,15.300
cyclopropyl,CSCOC(=O)NCC1CC1,CSCOC(=O)[N-]CC1CC1,15.308
methyl,CCNC(=O)OCSC,CC[N-]C(=O)OCSC,15.409

## Hydrogenation of the C=O bond with [H][H]

substituent,molecule,product,reaction enthalpy (eV)
hydroxy,CC(=O)OCC(=O)C(O)O,CC(=O)OCC(O)C(O)O,-0.862
H,CC(=O)OCC(=O)CO,CC(=O)OCC(O)CO,-0.824
carbamoyl,CC(=O)OCC(=O)C(O)C(N)=O,CC(=O)OCC(O)C(O)C(N)=O,-0.812
methoxycarbonyl,COC(=O)C(O)C(=O)COC(C)=O,COC(=O)C(O)C(O)COC(C)=O,-0.744
hydroxymethyl,CC(=O)OCC(=O)C(O)CO,CC(=O)OCC(O)C(O)CO,-0.721
ethyl,CCC(O)C(=O)COC(C)=O,CCC(O)C(O)COC(C)=O,-0.704